A distorted molecule: calculated positions (Å) and forces (kcal/mol/Å, ±0.2); atoms in the order of the SMILES, hydrogens last

O=CCC(=O)C(=O)Cc1ccncc1

Energy above the relaxed shape: 33.9 kcal/mol

atom x y z Fx Fy Fz
O1 -2.476 -2.946 -1.398 0.7 -0.8 0.0
C2 -3.219 -1.998 -1.356 -0.5 0.8 0.0
C3 -2.733 -0.569 -1.337 0.2 0.1 0.3
C4 -1.232 -0.533 -1.218 -1.5 -0.6 0.7
O5 -0.494 -0.193 -2.110 1.3 0.6 -0.9
C6 -0.663 -0.972 0.138 0.1 -0.2 0.8
O7 -1.419 -1.138 1.066 0.1 0.1 -0.3
C8 0.838 -1.108 0.242 -0.7 -1.1 1.7
C9 1.433 0.229 0.613 -10.3 -22.2 -1.7
C10 1.924 1.103 -0.351 -49.5 -108.5 1.7
C11 2.362 2.189 0.202 103.7 184.6 -189.6
N12 2.493 2.732 1.326 -12.8 -6.2 96.6
C13 2.012 1.887 2.243 -4.2 -0.2 38.5
C14 1.476 0.642 1.942 -0.5 -0.8 1.6
H15 -4.312 -2.132 -1.341 -0.2 -0.1 0.0
H16 -3.201 -0.059 -0.493 0.0 0.0 -0.2
H17 -3.037 -0.075 -2.260 0.0 0.0 0.0
H18 1.241 -1.449 -0.708 0.0 0.3 0.3
H19 1.040 -1.841 1.020 -0.2 -0.7 0.1
H20 1.898 0.839 -1.398 3.9 9.2 1.7
H21 2.833 3.020 -0.679 -29.0 -53.0 46.8
H22 2.060 2.225 3.270 -1.2 -2.1 1.8
H23 1.101 0.005 2.731 0.3 0.6 -0.1